Reaction energies (calculated, isolated molecules, 298.15 K, from a machine-learned potential, ±0.03 eV):

reaction	type	ΔH (eV)
CN(C)CC=C=CC(C)(C)C + chlorine, ClCl = CN(CCl)CC=C=CC(C)(C)C + hydrogen chloride, Cl	chlorination of a saturated carbon	-1.496
CN(C)CC=C=CC(C)(C)C + hydrogen, [H][H] = CN(C)CCC=CC(C)(C)C	hydrogenation of the C=C bond	-1.635
CN(C)CC=C=CC(C)(C)C + methane, C = ethane, CC + CC(C)C=C=CCN(C)C	exchange of groups with methane	0.248
CN(C)CC=C=CC(C)(C)C + hydrogen, [H][H] = CN(C)CC=CCC(C)(C)C	hydrogenation of the C=C bond	-1.689
CN(C)CC=C=CC(C)(C)C + bromine, BrBr = CN(C)CC(Br)C(Br)=CC(C)(C)C	addition of bromine to the C=C bond	-1.537
CN(C)CC=C=CC(C)(C)C + hydrogen chloride, Cl = CN(C)CC=C(Cl)CC(C)(C)C	addition of hydrogen chloride to the C=C bond	-1.092
CN(C)CC=C=CC(C)(C)C + 1,3-butadiene, C=CC=C = CN(C)CC1CC=CCC1=CC(C)(C)C	Diels-Alder reaction with 1,3-butadiene	-1.989
CN(C)CC=C=CC(C)(C)C + bromine, BrBr = CN(C)CC=C(Br)C(Br)C(C)(C)C	addition of bromine to the C=C bond	-1.566